Calculated positions (Å) and forces (eV/Å, ±0.009), a distorted molecule. Atoms in the order of the SMILES, hydrogens last

OCC[C@@H](O)c1ccc(Cl)cc1

Energy above the relaxed shape: 0.511 eV

O1: at (1.989, 0.039, 3.287); force (-0.508, -0.269, -0.187)
C2: at (2.502, 0.142, 1.986); force (1.095, 1.245, -0.698)
C3: at (1.471, 0.508, 0.903); force (-0.793, 0.039, 1.723)
C4: at (0.595, -0.664, 0.518); force (-0.835, 0.331, -0.454)
O5: at (-0.071, -1.081, 1.699); force (-0.795, -1.751, 0.406)
C6: at (-0.473, -0.254, -0.493); force (3.568, -2.064, -1.926)
C7: at (-1.542, 0.439, -0.108); force (-3.767, 1.818, -0.730)
C8: at (-2.539, 0.815, -1.095); force (0.164, 0.724, 1.560)
C9: at (-2.313, 0.522, -2.427); force (-0.780, 0.301, 0.673)
Cl10: at (-3.445, 0.973, -3.644); force (-0.249, 0.157, -0.083)
C11: at (-1.200, -0.176, -2.814); force (2.256, -1.332, -0.104)
C12: at (-0.237, -0.605, -1.884); force (-2.548, 1.728, 1.563)
H13: at (1.219, -0.529, 3.171); force (-0.096, 0.013, 0.382)
H14: at (3.273, 0.963, 2.030); force (-0.640, -0.920, -0.114)
H15: at (2.997, -0.788, 1.680); force (0.135, 0.040, 0.073)
H16: at (1.930, 0.925, 0.046); force (0.660, 0.200, -0.941)
H17: at (0.810, 1.302, 1.302); force (0.254, -0.311, -0.084)
H18: at (1.212, -1.475, 0.118); force (-0.045, 0.011, -0.047)
H19: at (-0.637, -1.882, 1.497); force (1.079, 1.509, 0.281)
H20: at (-1.761, 0.747, 0.919); force (0.420, -0.352, -0.357)
H21: at (-3.430, 1.418, -0.752); force (1.095, -0.885, -0.634)
H22: at (-1.024, -0.436, -3.850); force (-0.267, 0.154, -0.080)
H23: at (0.620, -1.157, -2.172); force (0.597, -0.387, -0.222)